Deprotonation enthalpies (computed, gas phase, 298.15 K, ±2 kJ/mol)

**NCOC(=O)CC1CC1**

ion formed: atom, deprotonation enthalpy (kJ/mol)
- NCOC(=O)[CH-]C1CC1: C, 1544

**CP(C)NCC(=O)O**

- CP(C)NCC(=O)[O-]: O, 1409
- CP(C)[N-]CC(=O)O: N, 1465
- CP(C)N[CH-]C(=O)O: C, 1510

**C=CN(C)CC(=O)OC**

- C=CN(C)[CH-]C(=O)OC: C, 1520

**OCCn1nnnc1F**

- [O-]CCn1nnnc1F: O, 1493